Calculated acidities (isolated molecules, 298.15 K, ±2 kJ/mol)

CS(=O)(=O)C(=O)C(=O)c1cccs1:

ion formed: atom, deprotonation enthalpy (kJ/mol)
[CH2-]S(=O)(=O)C(=O)C(=O)c1cccs1: C, 1454.0

CS(=O)(=O)C(=O)C(=O)c1ccncc1:

[CH2-]S(=O)(=O)C(=O)C(=O)c1ccncc1: C, 1435.2

CS(=O)(=O)C(=O)C=O:

[CH2-]S(=O)(=O)C(=O)C=O: C, 1453.4

CS(=O)C(=O)C(=O)Cl:

[CH2-]S(=O)C(=O)C(=O)Cl: C, 1467.7